Geometry and vibrations of C=Cc1ccc2c(c1F)[C@H](/C=N/O)C[C@@H]([N+](=O)[O-])C2, C13H13FN2O3 (computed, gas phase, Å, at the energy minimum):

Vibrational wavenumbers, cm⁻¹: 17, 37, 51, 64, 76, 122, 130, 140, 159, 207, 223, 238, 269, 289, 300, 338, 353, 372, 405, 419, 476, 498, 519, 539, 550, 581, 621, 659, 694, 710, 727, 760, 786, 819, 834, 884, 897, 926, 934, 950, 967, 968, 975, 1000, 1021, 1046, 1052, 1096, 1106, 1161, 1179, 1197, 1228, 1239, 1269, 1285, 1292, 1308, 1330, 1335, 1337, 1346, 1353, 1388, 1394, 1417, 1439, 1450, 1474, 1485, 1500, 1533, 1611, 1618, 1661, 1685, 1702, 3040, 3043, 3072, 3092, 3128, 3134, 3146, 3156, 3180, 3190, 3204, 3248, 3840
Zero-point energy: 648.9 kJ/mol
Entropy at 298.15 K (vibrations below 60 cm^-1 counted as 60): 557.0 J/(mol K)
Rotational constants (GHz): 0.601, 0.242, 0.190

32
C13H13FN2O3
C -0.9012 1.6770 -4.8034
C -0.8105 0.6892 -3.9082
C -0.4689 0.8657 -2.4926
C -0.5026 2.1016 -1.8351
C -0.1620 2.2108 -0.5003
C 0.2205 1.0918 0.2449
C 0.2488 -0.1588 -0.3720
C -0.0979 -0.2244 -1.7182
F -0.0548 -1.4410 -2.3035
C 0.6192 -1.4296 0.3695
C -0.6124 -2.2795 0.5472
N -0.9503 -2.6857 1.7033
O -2.1162 -3.4576 1.6376
C 1.3378 -1.1239 1.6807
C 0.5849 -0.0474 2.4407
N 1.2180 0.1619 3.7856
O 0.4886 0.1315 4.7640
O 2.4231 0.3647 3.8122
C 0.6281 1.2688 1.6855
H -0.7052 2.7089 -4.5474
H -1.1689 1.4662 -5.8276
H -0.9876 -0.3283 -4.2288
H -0.8168 2.9805 -2.3795
H -0.1991 3.1773 -0.0155
H 1.2983 -1.9984 -0.2707
H -1.2048 -2.5352 -0.3274
H -2.2640 -3.6923 2.5564
H 2.3443 -0.7634 1.4702
H 1.4119 -2.0286 2.2804
H -0.4319 -0.3578 2.6602
H -0.0192 2.0043 2.1639
H 1.6506 1.6517 1.7281